Computed reaction thermochemistry (isolated molecules, 298.15 K, ±0.5 to 1 kcal/mol)

reaction	ΔH (kcal/mol)	ΔG (kcal/mol)	log10 K
CSC1CCCC(CO)O1 -> C=C1CCCC(SC)O1 + water (O)	9.4	-2.1	1.6
CSC1CCCC(CO)O1 + methane (C) -> methanol (CO) + CSC1CCCC(C)O1	6.7	4.3	-3.2
CSC1CCCC(CO)O1 + chlorine (ClCl) -> CSC1CCCC(C(O)Cl)O1 + hydrogen chloride (Cl)	-30.7	-30.1	22.0
CSC1CCCC(CO)O1 + chlorine (ClCl) -> CSC1CC(Cl)CC(CO)O1 + hydrogen chloride (Cl)	-30.9	-30.5	22.4
CSC1CCCC(CO)O1 -> CSC1CCCC(C=O)O1 + hydrogen ([H][H])	20.4	11.1	-8.2
CSC1CCCC(CO)O1 + hydrogen peroxide (OO) -> CS(=O)C1CCCC(CO)O1 + water (O)	-49.7	-48.5	35.6
CSC1CCCC(F)O1 + chlorine (ClCl) -> CSC1CCC(Cl)C(F)O1 + hydrogen chloride (Cl)	-27.4	-26.7	19.5
CSC1CCCC(F)O1 + hydrogen peroxide (OO) -> CS(=O)C1CCCC(F)O1 + water (O)	-50.9	-49.1	36.0
CSC1CCCC(F)O1 + chlorine (ClCl) -> FC1CCCC(SCCl)O1 + hydrogen chloride (Cl)	-25.3	-24.4	17.9
CSC1CCCC(N(C)C)O1 + chlorine (ClCl) -> CSC1CCCC(N(C)CCl)O1 + hydrogen chloride (Cl)	-32.2	-31.6	23.2
CSC1CCCC(N(C)C)O1 + chlorine (ClCl) -> CSC1CC(Cl)CC(N(C)C)O1 + hydrogen chloride (Cl)	-29.4	-28.5	20.9
CSC1CCCC(N(C)C)O1 + hydrogen peroxide (OO) -> CN(C)C1CCCC(S(C)=O)O1 + water (O)	-50.7	-49.2	36.1
CSC1CCCC(S(C)(=O)=O)O1 + hydrogen peroxide (OO) -> CS(=O)C1CCCC(S(C)(=O)=O)O1 + water (O)	-48.9	-46.9	34.4
CSC1CCCC(S(C)(=O)=O)O1 + chlorine (ClCl) -> CSC1CCCC(Cl)(S(C)(=O)=O)O1 + hydrogen chloride (Cl)	-28.4	-27.5	20.1
CSC1CCCC(S(C)(=O)=O)O1 + chlorine (ClCl) -> CSC1CCCC(S(=O)(=O)CCl)O1 + hydrogen chloride (Cl)	-21.9	-20.9	15.3
CSC1CCCC([N+](=O)[O-])O1 + chlorine (ClCl) -> CSC1(Cl)CCCC([N+](=O)[O-])O1 + hydrogen chloride (Cl)	-29.0	-28.0	20.5
CSC1CCCC([N+](=O)[O-])O1 + chlorine (ClCl) -> CSC1CCCC(Cl)([N+](=O)[O-])O1 + hydrogen chloride (Cl)	-26.6	-25.8	18.9
CSC1CCCC([N+](=O)[O-])O1 + 3 hydrogen ([H][H]) -> CSC1CCCC(N)O1 + 2 water (O)	-108.9	-105.6	77.4
CSC1CCCC([N+](=O)[O-])O1 + hydrogen peroxide (OO) -> CS(=O)C1CCCC([N+](=O)[O-])O1 + water (O)	-47.8	-46.1	33.8
ClC1CCCC(Cl)O1 + chlorine (ClCl) -> ClC1CCC(Cl)C(Cl)O1 + hydrogen chloride (Cl)	-28.7	-28.1	20.6
ClC1CCCC(Cl)O1 + water (O) -> OC1CCCC(Cl)O1 + hydrogen chloride (Cl)	-1.6	-1.0	0.8
ClC1CCCC(Cl)O1 -> ClC1CCC=CO1 + hydrogen chloride (Cl)	12.6	1.6	-1.2
ClC1CCCC(Cl)O1 + chlorine (ClCl) -> ClC1CCCC(Cl)(Cl)O1 + hydrogen chloride (Cl)	-27.0	-26.2	19.2
ClC1CCCC(c2ccccc2)O1 + chlorine (ClCl) -> Clc1ccc(C2CCCC(Cl)O2)cc1 + hydrogen chloride (Cl)	-29.4	-28.8	21.1
ClC1CCCC(c2ccccc2)O1 + chlorine (ClCl) -> Clc1cccc(C2CCCC(Cl)O2)c1 + hydrogen chloride (Cl)	-26.9	-26.3	19.3
ClC1CCCC(c2ccccc2)O1 + nitric acid (O[N+](=O)[O-]) -> O=[N+]([O-])c1ccc(C2CCCC(Cl)O2)cc1 + water (O)	-30.7	-29.2	21.4
ClC1CCCC(c2ccccc2)O1 -> C1=COC(c2ccccc2)CC1 + hydrogen chloride (Cl)	15.1	3.9	-2.9
ClC1CCCC(c2ccccc2)O1 + water (O) -> OC1CCCC(c2ccccc2)O1 + hydrogen chloride (Cl)	0.9	1.5	-1.1
ClC1CCCC(c2ccccc2)O1 + nitric acid (O[N+](=O)[O-]) -> O=[N+]([O-])c1ccccc1C1CCCC(Cl)O1 + water (O)	-28.0	-26.0	19.1
ClC1CCCC(c2ccccc2)O1 + chlorine (ClCl) -> ClC1CC(Cl)OC(c2ccccc2)C1 + hydrogen chloride (Cl)	-30.8	-30.2	22.2
ClC1CCCCO1 + water (O) -> OC1CCCCO1 + hydrogen chloride (Cl)	1.2	1.8	-1.3
ClC1CCCCO1 + chlorine (ClCl) -> ClC1CCC(Cl)OC1 + hydrogen chloride (Cl)	-30.6	-30.1	22.1
ClC1CCCCO1 -> C1=COCCC1 + hydrogen chloride (Cl)	15.3	4.2	-3.1
ClC1CCCCO1 + chlorine (ClCl) -> ClC1CCCOC1Cl + hydrogen chloride (Cl)	-29.5	-28.8	21.1
FC(F)(F)C1CCCC(C(F)(F)F)O1 + methane (C) -> CC1CCCC(C(F)(F)F)O1 + fluoroform (FC(F)F)	3.7	1.9	-1.4
FC(F)(F)C1CCCC(C(F)(F)F)O1 + chlorine (ClCl) -> FC(F)(F)C1CCC(Cl)C(C(F)(F)F)O1 + hydrogen chloride (Cl)	-26.5	-25.8	18.9
FC(F)(F)C1CCCC(C(F)(F)F)O1 + chlorine (ClCl) -> FC(F)(F)C1CC(Cl)CC(C(F)(F)F)O1 + hydrogen chloride (Cl)	-30.4	-29.6	21.7
FC(F)(F)C1CCCC(C2CC2)O1 + hydrogen ([H][H]) -> CCCC1CCCC(C(F)(F)F)O1	-36.6	-28.8	21.1
FC(F)(F)C1CCCC(C2CC2)O1 + hydrogen ([H][H]) -> CC(C)C1CCCC(C(F)(F)F)O1	-37.5	-29.4	21.6
FC(F)(F)C1CCCC(C2CC2)O1 + chlorine (ClCl) -> FC(F)(F)C1CCCC(Cl)(C2CC2)O1 + hydrogen chloride (Cl)	-35.1	-33.9	24.9
FC(F)(F)C1CCCC(C2CC2)O1 + chlorine (ClCl) -> FC(F)(F)C1OC(C2CC2)CCC1Cl + hydrogen chloride (Cl)	-27.3	-26.6	19.5
FC(F)(F)C1CCCC(C2CC2)O1 + methane (C) -> CC1CCCC(C2CC2)O1 + fluoroform (FC(F)F)	5.6	3.8	-2.8
FC(F)(F)C1CCCC(Cc2ccccc2)O1 + chlorine (ClCl) -> FC(F)(F)C1CCCC(Cc2ccc(Cl)cc2)O1 + hydrogen chloride (Cl)	-29.4	-28.4	20.8
FC(F)(F)C1CCCC(Cc2ccccc2)O1 + chlorine (ClCl) -> FC(F)(F)C1CCCC(Cc2ccccc2Cl)O1 + hydrogen chloride (Cl)	-30.4	-29.4	21.6
FC(F)(F)C1CCCC(Cc2ccccc2)O1 + chlorine (ClCl) -> FC(F)(F)C1(Cl)CCCC(Cc2ccccc2)O1 + hydrogen chloride (Cl)	-30.7	-29.6	21.7
FC(F)(F)C1CCCC(Cc2ccccc2)O1 + methane (C) -> CC1CCCC(Cc2ccccc2)O1 + fluoroform (FC(F)F)	5.4	3.4	-2.5
FC(F)(F)C1CCCC(Cc2ccccc2)O1 + methane (C) -> CC1CCCC(C(F)(F)F)O1 + toluene (Cc1ccccc1)	2.9	-0.4	0.3
FC(F)(F)C1CCCC(Cc2ccccc2)O1 + nitric acid (O[N+](=O)[O-]) -> O=[N+]([O-])c1ccccc1CC1CCCC(C(F)(F)F)O1 + water (O)	-28.3	-26.1	19.2
FC(F)(F)C1CCCC(Cc2ccccc2)O1 + nitric acid (O[N+](=O)[O-]) -> O=[N+]([O-])c1cccc(CC2CCCC(C(F)(F)F)O2)c1 + water (O)	-31.0	-28.9	21.2
FC(F)(F)C1CCCC(Cc2ccccc2)O1 + chlorine (ClCl) -> FC(F)(F)C1OC(Cc2ccccc2)CCC1Cl + hydrogen chloride (Cl)	-27.3	-26.6	19.5
FC(F)(F)C1CCCCO1 + chlorine (ClCl) -> FC(F)(F)C1CCCC(Cl)O1 + hydrogen chloride (Cl)	-33.4	-32.7	24.0
FC(F)(F)C1CCCCO1 + methane (C) -> CC1CCCCO1 + fluoroform (FC(F)F)	5.4	3.7	-2.7
FC(F)(F)C1CCCCO1 + chlorine (ClCl) -> FC(F)(F)C1CCC(Cl)CO1 + hydrogen chloride (Cl)	-30.7	-30.2	22.1